Calculated positions (Å), relaxed molecules. Atoms in no particular order

30
C10H12BNO6
C 0.883 -0.744 0.967
O -5.509 -1.191 -1.923
H 0.461 1.935 -0.729
H -1.920 0.858 0.431
H -4.119 0.099 -0.479
H 2.846 0.350 3.382
H 1.342 -0.177 -1.040
B 3.126 2.039 2.055
H 0.095 -1.725 -2.321
N -4.498 -1.663 -2.423
C -2.044 -1.753 -2.426
C 0.555 0.029 -0.308
C -1.962 0.124 -0.361
O 0.575 1.401 0.061
O 3.245 -0.701 0.946
H 0.094 -0.573 1.699
H -2.105 -2.472 -3.227
H 0.946 -1.805 0.733
H 1.304 1.063 2.893
C -3.188 -0.287 -0.863
O -4.485 -2.477 -3.334
H 3.372 3.944 2.215
O 4.187 1.913 1.221
C -0.825 -1.329 -1.912
C -3.204 -1.221 -1.887
O 2.777 3.262 2.534
H 4.306 0.989 0.964
C 2.290 0.777 2.540
C -0.776 -0.393 -0.881
C 2.231 -0.272 1.472

SMILES: O=C(CB(O)O)C[C@H](O)c1ccc([N+](=O)[O-])cc1

---

18
C6H10O2
O 2.299 -0.674 0.607
C 0.870 1.663 -0.985
C 1.257 -1.171 0.254
H -2.622 -2.079 1.818
C -0.959 -0.940 1.206
H 1.878 1.247 -1.033
H 0.660 1.345 1.112
H 0.949 2.747 -0.869
C -2.009 -1.731 0.999
C -0.054 -0.425 0.121
H -0.703 -0.640 2.217
H -2.289 -2.042 -0.001
H 0.613 1.676 -2.920
H -0.482 -0.705 -0.846
C 0.122 1.087 0.198
H -0.865 1.550 0.248
O 0.135 1.340 -2.162
H 1.196 -2.252 0.036

SMILES: C=C[C@H](C=O)CCO